Computed conformers (gas phase, atoms numbered as in the SMILES, hydrogens last, ±0.4 kJ/mol)

**CO/C=C\CS(C)(=O)=O**

conformer: shape | energy above the lowest (kJ/mol)
- 1: C1-O2-C3-C4 -166°; C3-C4-C5-S6 -103°; C4-C5-S6-C7 64° | 0.0
- 2: C1-O2-C3-C4 -158°; C3-C4-C5-S6 104°; C4-C5-S6-C7 180° | 7.9
- 3: C1-O2-C3-C4 -161°; C3-C4-C5-S6 95°; C4-C5-S6-C7 59° | 8.0
- 4: C1-O2-C3-C4 -163°; C3-C4-C5-S6 109°; C4-C5-S6-C7 177° | 8.0

19
CO/C=C\CS(C)(=O)=O conformer 1, 0.0 kJ/mol
C -1.657 1.821 1.713
O -0.743 0.953 1.058
C -1.262 -0.264 0.753
C -0.489 -1.292 0.400
C 0.996 -1.207 0.349
S 1.622 -1.041 -1.314
C 0.970 0.509 -1.852
O 3.049 -0.923 -1.232
O 1.036 -2.077 -2.115
H -1.146 2.768 1.849
H -1.945 1.419 2.684
H -2.548 1.973 1.102
H -2.342 -0.342 0.789
H -0.968 -2.213 0.106
H 1.475 -2.123 0.696
H 1.384 -0.364 0.917
H 1.354 1.294 -1.207
H 1.326 0.639 -2.871
H -0.114 0.470 -1.824

19
CO/C=C\CS(C)(=O)=O conformer 2, 7.9 kJ/mol
C -1.474 -2.698 1.115
O -0.377 -1.817 0.923
C -0.415 -0.716 1.709
C 0.253 0.396 1.401
C 1.008 0.545 0.125
S 0.072 1.579 -0.994
C 1.104 1.647 -2.427
O 0.007 2.898 -0.431
O -1.135 0.894 -1.352
H -1.276 -3.578 0.512
H -2.402 -2.230 0.787
H -1.557 -2.987 2.164
H -0.990 -0.803 2.624
H 0.208 1.232 2.082
H 1.968 1.039 0.265
H 1.144 -0.415 -0.371
H 0.578 2.276 -3.141
H 1.228 0.644 -2.827
H 2.058 2.095 -2.163

19
CO/C=C\CS(C)(=O)=O conformer 3, 8.0 kJ/mol
C 1.432 -0.937 2.765
O 0.883 0.043 1.897
C -0.408 -0.166 1.568
C -0.968 0.419 0.507
C -0.198 1.277 -0.436
S 0.411 0.390 -1.865
C -1.055 -0.242 -2.625
O 0.985 1.360 -2.753
O 1.191 -0.726 -1.421
H 2.420 -0.586 3.044
H 1.517 -1.895 2.254
H 0.818 -1.047 3.660
H -0.976 -0.805 2.236
H -2.021 0.252 0.336
H 0.715 1.661 0.018
H -0.777 2.112 -0.826
H -1.527 -0.954 -1.954
H -0.723 -0.739 -3.533
H -1.718 0.583 -2.870

19
CO/C=C\CS(C)(=O)=O conformer 4, 8.0 kJ/mol
C 3.245 0.806 -0.304
O 1.908 0.545 -0.704
C 1.036 1.529 -0.382
C -0.282 1.333 -0.364
C -0.900 -0.001 -0.612
S -1.569 -0.631 0.921
C -2.328 -2.149 0.428
O -0.484 -0.945 1.803
O -2.606 0.263 1.351
H 3.848 -0.012 -0.683
H 3.322 0.844 0.782
H 3.599 1.747 -0.730
H 1.470 2.501 -0.172
H -0.924 2.166 -0.125
H -0.164 -0.723 -0.961
H -1.737 0.055 -1.308
H -1.571 -2.814 0.022
H -2.755 -2.573 1.334
H -3.111 -1.941 -0.296

**CO/C=C/Cc1ccc(C#N)cc1**

- 1: C1-O2-C3-C4 0°; C3-C4-C5-C6 -117°; C4-C5-C6-C7 -129° | 0.0
- 2: C1-O2-C3-C4 0°; C3-C4-C5-C6 -1°; C4-C5-C6-C7 -89° | 2.8
- 3: C1-O2-C3-C4 -175°; C3-C4-C5-C6 118°; C4-C5-C6-C7 139° | 9.5
- 4: C1-O2-C3-C4 173°; C3-C4-C5-C6 1°; C4-C5-C6-C7 88° | 10.0

**CO/C=C\Cc1ccc(C#N)cc1**

- 1: C1-O2-C3-C4 -163°; C3-C4-C5-C6 -99°; C4-C5-C6-C7 -116° | 0.0
- 2: C1-O2-C3-C4 169°; C3-C4-C5-C6 100°; C4-C5-C6-C7 113° | 0.1

**CO/C=C\Cc1ccc(F)cc1**

- 1: C1-O2-C3-C4 -165°; C3-C4-C5-C6 -104°; C4-C5-C6-C7 -119° | 0.0
- 2: C1-O2-C3-C4 -167°; C3-C4-C5-C6 -101°; C4-C5-C6-C7 -119° | 0.0

**CO/C=C/Cc1ccc(OC)cc1**

- 1: C1-O2-C3-C4 0°; C3-C4-C5-C6 -118°; C4-C5-C6-C7 56°; C8-C9-O10-C11 179° | 0.0
- 2: C1-O2-C3-C4 0°; C3-C4-C5-C6 119°; C4-C5-C6-C7 -74°; C8-C9-O10-C11 -2° | 1.2
- 3: C1-O2-C3-C4 1°; C3-C4-C5-C6 0°; C4-C5-C6-C7 -89°; C8-C9-O10-C11 -180° | 2.0
- 4: C1-O2-C3-C4 -169°; C3-C4-C5-C6 -2°; C4-C5-C6-C7 -86°; C8-C9-O10-C11 -179° | 9.4

**COC/C=C/C(C)(C)C**

- 1: C1-O2-C3-C4 -71°; O2-C3-C4-C5 121°; C4-C5-C6-C7 -120° | 0.0
- 2: C1-O2-C3-C4 -178°; O2-C3-C4-C5 -124°; C4-C5-C6-C7 -1° | 1.4
- 3: C1-O2-C3-C4 -179°; O2-C3-C4-C5 0°; C4-C5-C6-C7 0° | 1.7
- 4: C1-O2-C3-C4 81°; O2-C3-C4-C5 10°; C4-C5-C6-C7 -122° | 3.9
- 5: C1-O2-C3-C4 -73°; O2-C3-C4-C5 -117°; C4-C5-C6-C7 -2° | 6.0